# Acidities, calculated (isolated molecules, 298.15 K, from a machine-learned potential, ±0.4 kcal/mol)

## C#CN1CCCC1

ion formed,atom,deprotonation enthalpy (kcal/mol)
[C-]#CN1CCCC1,C,382.3

## C1CC(C2CC2)CN1

ion formed,atom,deprotonation enthalpy (kcal/mol)
C1CC(C2CC2)C[N-]1,N,389.1